## Conformers, computed (gas phase, atoms numbered as in the SMILES, hydrogens last, ±0.4 kJ/mol)

### COC(=O)[C@@H]1C[C@@H]2CCC[C@@]2(OC(=O)[C@]23OCC[C@H]2OCS3)C1

conformer: shape | relative energy (kJ/mol)
1: C1-O2-C3-O4 -2°; O2-C3-C5-C6 -60°; C10-C11-O12-C13 74°; C11-O12-C13-O14 -5°; O12-C13-C15-O16 -28° | 0.0
2: C1-O2-C3-O4 1°; O2-C3-C5-C6 172°; C10-C11-O12-C13 70°; C11-O12-C13-O14 -5°; O12-C13-C15-O16 157° | 8.5
3: C1-O2-C3-O4 2°; O2-C3-C5-C6 -165°; C10-C11-O12-C13 76°; C11-O12-C13-O14 1°; O12-C13-C15-O16 -20° | 9.7
4: C1-O2-C3-O4 -1°; O2-C3-C5-C6 -72°; C10-C11-O12-C13 73°; C11-O12-C13-O14 3°; O12-C13-C15-O16 -9° | 16.2

### O=C(Cc1ccco1)c1ccc(Cl)cc1

1: O1-C2-C3-C4 -110°; C2-C3-C4-C5 49°; O1-C2-C9-C10 180° | 0.0
2: O1-C2-C3-C4 107°; C2-C3-C4-C5 -64°; O1-C2-C9-C10 1° | 0.3
3: O1-C2-C3-C4 119°; C2-C3-C4-C5 133°; O1-C2-C9-C10 171° | 2.2
4: O1-C2-C3-C4 122°; C2-C3-C4-C5 134°; O1-C2-C9-C10 -10° | 2.3

### CC(=O)OC(=O)/C=C/[C@@H](O)[S@](C)=O

1: C1-C2-O4-C5 173°; C2-O4-C5-O6 130°; O4-C5-C7-C8 170°; C7-C8-C9-O10 -10°; C8-C9-O10-H20 158°; hydrogen bond O10-H···O13 1.97 Å | 0.0
2: C1-C2-O4-C5 -42°; C2-O4-C5-O6 -10°; O4-C5-C7-C8 180°; C7-C8-C9-O10 -3°; C8-C9-O10-H20 159°; hydrogen bond O10-H···O13 1.99 Å | 2.7
3: C1-C2-O4-C5 154°; C2-O4-C5-O6 -28°; O4-C5-C7-C8 -177°; C7-C8-C9-O10 0°; C8-C9-O10-H20 160°; hydrogen bond O10-H···O13 2.00 Å | 3.5
4: C1-C2-O4-C5 40°; C2-O4-C5-O6 9°; O4-C5-C7-C8 -177°; C7-C8-C9-O10 -2°; C8-C9-O10-H20 160°; hydrogen bond O10-H···O13 2.00 Å | 3.8
5: C1-C2-O4-C5 -38°; C2-O4-C5-O6 -12°; O4-C5-C7-C8 -4°; C7-C8-C9-O10 150°; C8-C9-O10-H20 156°; hydrogen bond O10-H···O13 1.99 Å | 6.3